Tautomeric equilibria (calculated, gas phase, 298.15 K, ±0.6 kcal/mol)

| tautomer A | tautomer B | ΔH (A to B) (kcal/mol) | ΔG (A to B) (kcal/mol) |
| --- | --- | --- | --- |
| Cc1cccc(C(O)=NCC#N)c1 | Cc1cccc(C(=O)NCC#N)c1 | -12.4 | -12.9 |
| Cc1cccc(C(O)=NCC(C)(C)C)c1 | Cc1cccc(C(=O)NCC(C)(C)C)c1 | -13.3 | -13.2 |
| Cc1cccc(C(O)=NCC(=N)O)c1 | Cc1cccc(C(=O)NCC(N)=O)c1 | -25.9 | -25.7 |
| Cc1cccc(C(O)=NCC(N)=O)c1 | Cc1cccc(C(=O)NCC(N)=O)c1 | -11.7 | -12.1 |
| Cc1cccc(C(=O)NC=C(N)O)c1 | Cc1cccc(C(=O)NCC(N)=O)c1 | -20.3 | -20.7 |
| Cc1cccc(C(O)=NC=C(N)O)c1 | Cc1cccc(C(=O)NCC(N)=O)c1 | -30.7 | -30.6 |
| Cc1cccc(C(O)=NCC=O)c1 | Cc1cccc(C(=O)NCC=O)c1 | -14.6 | -15.2 |
| Cc1cccc(C(O)=NC=CO)c1 | Cc1cccc(C(=O)NCC=O)c1 | -16.3 | -16.8 |
| Cc1cccc(C(=O)NC=CO)c1 | Cc1cccc(C(=O)NCC=O)c1 | -6.7 | -6.4 |